Reaction enthalpies from bond strengths (calculated, gas phase, 298.15 K, bond dissociation enthalpies in kJ/mol, ±2 kJ/mol)

O=[N+]([O-])c1cccc(F)c1 + OO -> O=[N+]([O-])c1cccc(F)c1O + O
Broken: C-H in O=[N+]([O-])c1cccc(F)c1 495.1, O-O in OO 209.5
Formed: C-O in O=[N+]([O-])c1cccc(F)c1O 463.1, H-O in O 496.4
ΔH = 704.6 - 959.5 = -254.9 kJ/mol